# Computed reaction enthalpies from bond strengths (gas phase, 298.15 K, bond dissociation enthalpies in kJ/mol, ±1.8 kJ/mol)

CCC=CCCN + [H][H] -> CC + C=CCCN: ΔH -32.4 kJ/mol
  broken: C-C in CCC=CCCN 419.9, H-H in [H][H] 435.4
  formed: C-H in CC 422.8, C-H in C=CCCN 464.9